Deprotonation enthalpies (calculated, gas phase, 298.15 K, from a machine-learned potential, ±0.02 eV)

CN(C)N1CCN(S)CC1

ion formed	atom	deprotonation enthalpy (eV)
CN(C)N1CCN([S-])CC1	S	15.270

CN(C)N1CCNCC1

ion formed	atom	deprotonation enthalpy (eV)
CN(C)N1CC[N-]CC1	N	16.838

CN1CCN(C(N)=O)CC1

ion formed	atom	deprotonation enthalpy (eV)
CN1CCN(C([NH-])=O)CC1	N	15.544